Reaction energies, calculated (gas phase, 298.15 K, machine-learned potential, ±4 kJ/mol)

reaction	type	heat of reaction (kJ/mol)
Fc1cc2ccc(-c3ccccc3)cc2o1 + ClCl -> Fc1cc2c(Cl)cc(-c3ccccc3)cc2o1 + Cl	chlorination of the aromatic ring	-122.7
Fc1cc2ccc(C3CC3)cc2o1 + ClCl -> Fc1cc2ccc(C3CC3)c(Cl)c2o1 + Cl	chlorination of the aromatic ring	-112.7
Fc1ccc2cc(-c3ccccc3)oc2c1 + O[N+](=O)[O-] -> O=[N+]([O-])c1ccc(-c2cc3ccc(F)cc3o2)cc1 + O	nitration of the aromatic ring with nitric acid	-126.7
Fc1ccc2cc(Br)oc2c1 + O[N+](=O)[O-] -> O=[N+]([O-])c1c(Br)oc2cc(F)ccc12 + O	nitration of the aromatic ring with nitric acid	-101.9
Fc1ccc2cc(C(F)(F)F)oc2c1 + O[N+](=O)[O-] -> O=[N+]([O-])c1c(F)ccc2cc(C(F)(F)F)oc12 + O	nitration of the aromatic ring with nitric acid	-74.7
Fc1ccc2cc(C3CC3)oc2c1 + ClCl -> Fc1ccc2c(Cl)c(C3CC3)oc2c1 + Cl	chlorination of the aromatic ring	-109.3
Fc1ccc2cc(Cl)oc2c1 + ClCl -> Fc1cc2oc(Cl)cc2cc1Cl + Cl	chlorination of the aromatic ring	-108.5
N#Cc1cc2ccc(-c3ccccc3)cc2o1 + O[N+](=O)[O-] -> N#Cc1cc2ccc(-c3ccccc3)c([N+](=O)[O-])c2o1 + O	nitration of the aromatic ring with nitric acid	-86.4